Calculated proton affinity by substituent (gas phase, 298.15 K, ±0.03 eV):

| substituent | molecule | product | proton affinity (eV) |
| --- | --- | --- | --- |
| bromo | OC(CBr)CCc1ccccc1 | [OH2+]C(CBr)CCc1ccccc1 | 8.553 |
| azido | [N-]=[N+]=NCC(O)CCc1ccccc1 | [N-]=[N+]=NCC([OH2+])CCc1ccccc1 | 8.745 |
| mercapto | OC(CS)CCc1ccccc1 | [OH2+]C(CS)CCc1ccccc1 | 8.829 |
| tert-butyl | CC(C)(C)CC(O)CCc1ccccc1 | CC(C)(C)CC([OH2+])CCc1ccccc1 | 8.887 |
| vinyl | C=CCC(O)CCc1ccccc1 | C=CCC([OH2+])CCc1ccccc1 | 8.914 |
| hydroperoxy | OOCC(O)CCc1ccccc1 | OOCC([OH2+])CCc1ccccc1 | 8.973 |
| methoxy | COCC(O)CCc1ccccc1 | COCC([OH2+])CCc1ccccc1 | 9.009 |
| formyl | O=CCC(O)CCc1ccccc1 | O=CCC([OH2+])CCc1ccccc1 | 9.060 |